**Proton affinities (calculated, isolated molecules, 298.15 K, ±1.8 kJ/mol)**

CCC(O)CCN:

| ion formed | atom | proton affinity (kJ/mol) |
| --- | --- | --- |
| CCC(O)CC[NH3+] | N | 957.9 |

CCC(O)CCc1ccccc1:

| ion formed | atom | proton affinity (kJ/mol) |
| --- | --- | --- |
| CCC([OH2+])CCc1ccccc1 | O | 854.3 |

CCC(O)CF:

| ion formed | atom | proton affinity (kJ/mol) |
| --- | --- | --- |
| CCC([OH2+])CF | O | 782.7 |